## Reaction enthalpies from bond strengths, calculated (gas phase, 298.15 K, bond dissociation enthalpies in kcal/mol, ±0.5 kcal/mol)

COC(=O)c1cncnc1 + O -> CO + O=C(O)c1cncnc1: ΔH 5.3 kcal/mol
  broken: C-O in COC(=O)c1cncnc1 89.8, O-H in O 118.6
  formed: C-O in CO 91.8, O-H in O=C(O)c1cncnc1 111.3

C#CCSC + S -> CSCS + C#C: ΔH 6.9 kcal/mol
  broken: C-C in C#CCSC 116.2, S-H in S 90.9
  formed: C-S in CSCS 67.0, C-H in C#C 133.2

CCc1cnsc1 + BrBr -> Br + BrCCc1cnsc1: ΔH -10.7 kcal/mol
  broken: H-C in CCc1cnsc1 101.6, Br-Br in BrBr 46.0
  formed: H-Br in Br 87.2, C-Br in BrCCc1cnsc1 71.1

COC1CCC(=O)C(C2CC2)C1 + C -> CC1CCC(=O)C(C2CC2)C1 + CO: ΔH -3.3 kcal/mol
  broken: C-O in COC1CCC(=O)C(C2CC2)C1 86.1, C-H in C 104.7
  formed: C-C in CC1CCC(=O)C(C2CC2)C1 89.4, O-H in CO 104.7

NCCCCCF + O -> NCCO + CCCF: ΔH 9.4 kcal/mol
  broken: C-C in NCCCCCF 89.2, O-H in O 118.6
  formed: C-O in NCCO 96.7, C-H in CCCF 101.7